Bond lengths and angles (computed, gas phase, atoms numbered as in the SMILES, hydrogens last)

C[C@@H]1CCC[C@@H]2C[C@H]2C1

bond: length (Å)
- C1-C2: 1.524
- C2-C3: 1.549
- C3-C4: 1.545
- C4-C5: 1.539
- C5-C6: 1.499
- C6-C7: 1.506
- C7-C8: 1.506
- C8-C9: 1.500
- C9-C2: 1.551
- C8-C6: 1.492

angle: value (degrees)
- C1-C2-C3: 110.3
- C1-C2-C9: 109.9
- C3-C2-C9: 114.6
- C2-C3-C4: 117.9
- C3-C4-C5: 117.4
- C4-C5-C6: 106.3
- C5-C6-C7: 131.7
- C5-C6-C8: 113.8
- C7-C6-C8: 60.3
- C6-C7-C8: 59.4
- C7-C8-C9: 132.7
- C7-C8-C6: 60.3
- C9-C8-C6: 116.0
- C8-C9-C2: 108.2

C[C@@H]1CCC[C@H]2C[C@@H]2C1

bond: length (Å)
- C1-C2: 1.524
- C2-C3: 1.548
- C3-C4: 1.546
- C4-C5: 1.548
- C5-C6: 1.502
- C6-C7: 1.505
- C7-C8: 1.506
- C8-C9: 1.498
- C9-C2: 1.542
- C8-C6: 1.492

angle: value (degrees)
- C1-C2-C3: 109.7
- C1-C2-C9: 109.9
- C3-C2-C9: 115.8
- C2-C3-C4: 118.1
- C3-C4-C5: 116.0
- C4-C5-C6: 107.1
- C5-C6-C7: 132.5
- C5-C6-C8: 115.4
- C7-C6-C8: 60.3
- C6-C7-C8: 59.4
- C7-C8-C9: 131.7
- C7-C8-C6: 60.3
- C9-C8-C6: 114.2
- C8-C9-C2: 107.5